# Vibrations of C[C@@H]1C[C@@H](B(O)O)O[C@H](C)[C@H]1NC(=O)c1cccnc1, C13H19BN2O4 (calculated, gas phase, harmonic)

Harmonic vibrations (cm^-1): 20, 26, 39, 49, 63, 77, 94, 144, 156, 189, 195, 218, 235, 248, 269, 287, 312, 352, 358, 375, 406, 408, 420, 427, 450, 473, 513, 526, 590, 596, 626, 655, 691, 711, 720, 732, 750, 783, 834, 844, 875, 900, 922, 934, 946, 982, 989, 1002, 1015, 1029, 1042, 1054, 1057, 1070, 1077, 1096, 1117, 1125, 1128, 1152, 1165, 1180, 1198, 1215, 1233, 1270, 1276, 1284, 1298, 1322, 1340, 1345, 1364, 1366, 1389, 1399, 1408, 1416, 1419, 1431, 1451, 1460, 1500, 1503, 1504, 1505, 1508, 1520, 1553, 1617, 1641, 1721, 2996, 3000, 3032, 3035, 3040, 3046, 3088, 3091, 3106, 3115, 3127, 3132, 3157, 3178, 3204, 3217, 3649, 3788, 3857
Zero-point energy: 203.0 kcal/mol
Entropy at 298.15 K (vibrations below 60 cm^-1 counted as 60): 595.9 J/(mol K)
Rotational constants (GHz): 0.693, 0.156, 0.148